Conformers (computed, gas phase, atoms numbered as in the SMILES, hydrogens last, machine-learned potential, ±0.4 kJ/mol)

Cc1cc(Br)cc(C(=O)O)n1

conformer,shape,ΔE (kJ/mol)
1,C6-C7-C8-O9 0°; C7-C8-O10-H17 0°; hydrogen bond O10-H···N11 1.98 Å,0.0
2,C6-C7-C8-O9 0°; C7-C8-O10-H17 -180°,14.9
3,C6-C7-C8-O9 180°; C7-C8-O10-H17 180°,19.7

CN(C)C1(NN)CCCC1

conformer,shape,ΔE (kJ/mol)
1,C1-N2-C4-N5 69°; N2-C4-N5-N6 48°; C4-N5-N6-H18 92°; hydrogen bond N6-H···N2 2.25 Å,0.0
2,C1-N2-C4-N5 -168°; N2-C4-N5-N6 46°; C4-N5-N6-H18 94°; hydrogen bond N6-H···N2 2.23 Å,0.3
3,C1-N2-C4-N5 75°; N2-C4-N5-N6 58°; C4-N5-N6-H18 169°,10.1
4,C1-N2-C4-N5 171°; N2-C4-N5-N6 -180°; C4-N5-N6-H18 92°,10.1
5,C1-N2-C4-N5 89°; N2-C4-N5-N6 -73°; C4-N5-N6-H18 88°,16.9

CC(=O)N[C@@H]1CCC[C@@](C(F)F)([C@@H](O)[C@@H]2CCCNC2)C1

conformer,shape,ΔE (kJ/mol)
1,C1-C2-N4-C5 180°; C2-N4-C5-C6 -159°; C8-C9-C10-F11 69°; C8-C9-C13-O14 53°; C9-C13-O14-H35 83°; hydrogen bond O14-H···O3 2.11 Å,0.0
2,C1-C2-N4-C5 -177°; C2-N4-C5-C6 -158°; C8-C9-C10-F11 -173°; C8-C9-C13-O14 69°; C9-C13-O14-H35 -166°,11.7
3,C1-C2-N4-C5 -170°; C2-N4-C5-C6 -154°; C8-C9-C10-F11 -176°; C8-C9-C13-O14 166°; C9-C13-O14-H35 56°,19.4
4,C1-C2-N4-C5 172°; C2-N4-C5-C6 -159°; C8-C9-C10-F11 52°; C8-C9-C13-O14 160°; C9-C13-O14-H35 64°,24.0
5,C1-C2-N4-C5 -180°; C2-N4-C5-C6 62°; C8-C9-C10-F11 59°; C8-C9-C13-O14 162°; C9-C13-O14-H35 179°,24.6

CN(C)[C@@H]1Cc2ncncc21

conformer,shape,ΔE (kJ/mol)
1,C1-N2-C4-C5 -73°,0.0
2,C1-N2-C4-C5 54°,2.2
3,C1-N2-C4-C5 62°,2.4